Geometry, computed (isolated molecules, Å, at the energy minimum):

CN(C)c1cc(/N=C/c2ccc3ocnc3c2)c2ccccc2c1, C20H17N3O

Rotational constants (GHz): 0.430, 0.105, 0.087

41
CN(C)c1cc(/N=C/c2ccc3ocnc3c2)c2ccccc2c1 C20H17N3O
C -3.0922 -1.9142 0.8630
N 3.3440 1.7747 1.0695
H 1.6044 2.5855 1.9341
C 2.5717 -0.3439 -1.9136
H 5.1231 2.7055 1.5591
C 2.5800 2.9023 1.5814
C 3.1560 -0.7672 -3.1324
C 2.6801 0.9550 0.1427
C 1.3846 0.4684 0.4771
H -2.3425 -2.6054 0.5067
C -2.7607 -0.5432 0.8916
C 4.6911 2.1689 0.7172
N -0.5590 -0.9002 -0.0030
C 0.6203 -1.7183 -2.4512
C -1.4407 -0.0924 0.4401
H 4.7266 2.8244 -0.1641
H 2.4366 3.6777 0.8173
H 0.9541 0.7109 1.4382
H -0.3576 -2.0830 -2.1723
C -6.8882 -0.2899 2.4658
C -4.3317 -2.3730 1.2750
C -5.2163 -1.4003 1.7157
H 5.2994 1.2888 0.5221
H -7.8878 -0.1864 2.8497
C 1.2844 -0.8268 -1.5792
H 3.1167 3.3391 2.4211
C -3.6718 0.4087 1.3414
H 4.2278 0.8978 -1.3421
H 4.1382 -0.3963 -3.3954
H 2.9550 -1.9469 -4.8935
H 0.7057 -2.8045 -4.2829
N -6.0314 0.6435 2.2518
O -6.4928 -1.5628 2.1745
C 2.4939 -1.6321 -3.9677
C 3.2494 0.5508 -1.0452
H -4.5929 -3.4198 1.2538
C 0.6993 -0.3796 -0.3559
C -4.9185 -0.0446 1.7583
H -1.2518 0.9853 0.4908
C 1.2155 -2.1170 -3.6231
H -3.4221 1.4607 1.3634

COC(=O)N(C#N)c1cnnc(F)c1/N=N/c1nnns1, C8H4FN9O2S

Rotational constants (GHz): 0.393, 0.233, 0.157

25
COC(=O)N(C#N)c1cnnc(F)c1/N=N/c1nnns1 C8H4FN9O2S
H -2.1978 -0.1942 2.3815
N -2.8975 -3.1470 0.3560
N 0.1382 -0.8908 -0.9366
H -2.2506 1.5699 2.6285
H -1.6843 0.5045 3.9480
C 1.5132 0.2088 -2.7362
S -2.5099 -3.2736 -2.0603
N 1.1742 0.9624 0.8346
N -0.7819 -1.2025 -1.7225
C -0.2046 0.9585 1.1652
H 3.0349 2.5572 -0.3005
F 1.0710 -0.6206 -3.6607
N 2.9718 1.8896 -2.2328
N -1.9794 -2.1828 0.1350
N 2.4366 1.0488 -3.1226
N 2.9545 1.2179 2.5799
N -3.2715 -3.8180 -0.6710
C 1.0207 0.0971 -1.4270
O -0.3518 0.7407 2.4548
C -1.7288 0.6511 2.8766
C 2.5621 1.8568 -0.9751
C 2.1142 1.0926 1.7922
C 1.5815 0.9724 -0.5183
C -1.6568 -2.1419 -1.1349
O -1.0579 1.1429 0.3458

N#C[C@@H](Br)CCc1ccc(F)cc1, C10H9BrFN

Rotational constants (GHz): 1.063, 0.263, 0.251

22
N#C[C@@H](Br)CCc1ccc(F)cc1 C10H9BrFN
H -0.3947 -2.0720 0.3504
C 1.8034 -1.2044 -2.0435
C 2.2121 0.0326 -1.5765
C -2.7594 -0.1504 0.8456
H -1.3674 1.7828 2.2081
C 0.3356 -1.4810 -0.1870
H 1.9777 1.4711 -0.0135
H 0.8626 0.7126 2.2300
C 0.0916 0.3134 1.5698
H -1.5977 0.7174 -0.6440
Br -3.2461 2.4501 -0.0280
C 0.7184 -0.2385 0.3164
F 2.3310 -1.6706 -3.1865
H 2.9464 0.5989 -2.1296
C 0.8749 -1.9752 -1.3710
C -0.9112 1.4362 1.2812
C -2.0094 0.9867 0.3253
N -3.2995 -1.0758 1.2814
C 1.6614 0.5076 -0.3928
H -0.4090 -0.4897 2.1120
H -0.4069 2.2851 0.8196
H 0.5861 -2.9369 -1.7676

O=CN(CS)CCc1ccccc1, C10H13NOS

Rotational constants (GHz): 1.162, 0.457, 0.437

26
O=CN(CS)CCc1ccccc1 C10H13NOS
H 1.3478 1.5954 -0.8616
C -2.5304 1.8966 0.3996
H 3.3594 -1.2428 -0.3564
H 1.3236 1.6563 1.6378
H -3.0490 2.8175 0.1727
H 2.6279 -2.0698 -1.7470
H 2.8027 0.9402 -0.1253
C -1.1609 1.9123 0.6335
H -0.0837 0.2861 -2.0016
H 1.3540 -0.1056 1.6733
S 1.7698 -2.8519 0.3389
H -4.2970 0.6806 0.2737
N 1.5732 -0.4494 -1.0315
H -0.6592 -1.3781 1.2218
H 0.8143 -3.2595 -0.5054
C -2.5580 -0.4801 0.7615
O 0.2708 -1.6720 -2.4350
C 1.0220 0.7574 1.0963
C -0.4725 0.7348 0.9318
C -3.2326 0.6965 0.4595
H -3.0965 -1.4160 0.8087
C 2.4264 -1.5853 -0.7969
C 1.7343 0.7700 -0.2622
C 0.5194 -0.6227 -1.8717
C -1.1862 -0.4604 0.9968
H -0.6196 2.8500 0.5887

N#CCNC(=S)Nc1ccco1, C7H7N3OS

Rotational constants (GHz): 0.993, 0.576, 0.392

19
N#CCNC(=S)Nc1ccco1 C7H7N3OS
N -0.6811 -0.0852 1.1690
H 1.5958 -1.6531 -0.7937
N 1.2085 0.8162 3.8118
C 0.0325 -0.3114 -1.4716
H 0.2389 0.1376 0.8233
C -1.0004 0.1859 2.5528
S -3.1605 -0.9287 0.7771
C -1.6103 -0.5632 0.3213
N -1.1826 -0.7546 -0.9690
C 1.3022 1.0781 -2.5746
C 2.1359 0.1511 -2.0450
O 0.0128 0.8250 -2.2263
H 3.2039 0.1135 -2.1609
H -1.9134 -1.0290 -1.6044
H -1.4526 -0.6932 3.0105
H -1.7197 1.0012 2.6402
H 1.4578 1.9374 -3.1994
C 0.2289 0.5386 3.2661
C 1.3035 -0.7662 -1.3271

CSC[C@@H](C)COC(C)=O, C7H14O2S

Rotational constants (GHz): 1.538, 0.733, 0.587

24
CSC[C@@H](C)COC(C)=O C7H14O2S
C -2.0886 1.0450 -0.7011
C 2.1131 -0.0208 -2.0277
H -0.9030 -1.3770 -0.9685
H -0.6337 -1.4868 3.3299
H 3.1057 0.0820 -1.5904
H 1.4987 -1.6329 -0.7551
H 2.1989 -0.6432 -2.9178
S -1.1127 0.6681 -2.1705
H -0.1490 -1.4416 -2.5557
O 0.3346 1.3834 2.4553
H -2.8004 1.8128 -0.9957
H -1.9823 -0.5812 2.6577
O 0.2231 -0.4462 1.1582
C 1.0918 0.2067 0.2163
C -0.0821 0.2719 2.2533
H -1.1328 0.0515 4.0843
H -1.4809 1.4268 0.1155
H 1.7700 0.9663 -2.3372
H 0.7134 1.2059 0.0022
C -0.2486 -0.8386 -1.6529
H 2.0806 0.3090 0.6629
C 1.1370 -0.6387 -1.0355
C -1.0156 -0.4851 3.1499
H -2.6374 0.1628 -0.3772